# Isomers (computed, gas phase, 298.15 K)

## C8H15NO3 (±0.2 kcal/mol)

| isomer | enthalpy above the lowest of these (kcal/mol) |
| --- | --- |
| CC(=O)O[C@@H](C[C@H]1CO1)N(C)C | 0.4 |
| CC(=O)O[C@@H](C[C@@H]1CO1)N(C)C | 0.0 |

## C6H10O3S (±0.2 kcal/mol)

| isomer | enthalpy above the lowest of these (kcal/mol) |
| --- | --- |
| C=C[C@@H](CC(=O)O)[S@](C)=O | 0.6 |
| C=C[C@@H](CC(=O)O)[S@@](C)=O | 0.0 |

## C10H15N3 (±0.2 kcal/mol)

| isomer | enthalpy above the lowest of these (kcal/mol) |
| --- | --- |
| C/N=C(/Cc1ccncc1)N(C)C | 4.2 |
| C/N=C(\Cc1ccncc1)N(C)C | 0.0 |

## C8H14O2S (±0.2 kcal/mol)

| isomer | enthalpy above the lowest of these (kcal/mol) |
| --- | --- |
| C=C[C@@H](CO)S/C=C\CCO | 0.1 |
| C=C[C@@H](CO)S/C=C/CCO | 0.0 |

## C6H15FOSi (±0.4 kcal/mol)

| isomer | enthalpy above the lowest of these (kcal/mol) |
| --- | --- |
| C[Si](C)(C)[C@@H](O)CCF | 4.8 |
| C[Si](C)(C)[C@@H](CO)CF | 3.0 |
| CO[C@@H](F)C[Si](C)(C)C | 0.0 |

## C6H11NO4 (±0.2 kcal/mol)

| isomer | enthalpy above the lowest of these (kcal/mol) |
| --- | --- |
| CC(=O)NC[C@@H](O)[C@H](O)C=O | 0.7 |
| CC(=O)NC[C@@H](O)[C@@H](O)C=O | 0.0 |

## C15H15NO (±0.7 kcal/mol)

| isomer | enthalpy above the lowest of these (kcal/mol) |
| --- | --- |
| C#Cc1cc([C@@H](CO)NC)cc2ccccc12 | 48.0 |
| CC(=O)C[C@@H](c1ccccc1)c1ccncc1 | 10.2 |
| Cc1ccc(CC(=O)c2ccc(N)cc2)cc1 | 0.0 |

## C7H7ClO2 (±0.2 kcal/mol)

| isomer | enthalpy above the lowest of these (kcal/mol) |
| --- | --- |
| O=C(O)[C@H]1C=C[C@@H](Cl)C=C1 | 0.4 |
| O=C(O)[C@H]1C=C[C@H](Cl)C=C1 | 0.0 |